**Tautomers, computed (gas phase, 298.15 K, from a machine-learned potential, ±0.4 kcal/mol)**

tautomer A	tautomer B	ΔH (A to B) (kcal/mol)	ΔG (A to B) (kcal/mol)	B at equilibrium (%)
CCCC(=O)C=CCF	CCC=C(O)C=CCF	8.9	9.3	<1